Computed conformers (gas phase, atoms numbered as in the SMILES, hydrogens last, ±0.004 eV)

CC(C)[C@H]1CC[C@H](N(O)C[C@H]2CCCC[C@H](NO)S2)NC1:

conformer	shape	relative energy (eV)
1	C1-C2-C4-C5 57°; C6-C7-N8-O9 63°; C7-N8-O9-H35 -142°; C7-N8-C10-C11 -177°; N8-C10-C11-C12 179°; hydrogen bond O9-H···O18 2.13 Å	0.000
2	C1-C2-C4-C5 72°; C6-C7-N8-O9 -56°; C7-N8-O9-H35 -133°; C7-N8-C10-C11 143°; N8-C10-C11-C12 -82°; C2 on C4 equatorial; N8 on C7 equatorial; hydrogen bond O9-H···O18 2.01 Å	0.020
3	C1-C2-C4-C5 69°; C6-C7-N8-O9 59°; C7-N8-O9-H35 -119°; C7-N8-C10-C11 102°; N8-C10-C11-C12 56°; C2 on C4 equatorial; N8 on C7 equatorial	0.022
4	C1-C2-C4-C5 -68°; C6-C7-N8-O9 172°; C7-N8-O9-H35 44°; C7-N8-C10-C11 158°; N8-C10-C11-C12 59°; C2 on C4 equatorial; N8 on C7 equatorial; hydrogen bond O9-H···N20 2.15 Å	0.055
5	C1-C2-C4-C5 69°; C6-C7-N8-O9 -178°; C7-N8-O9-H35 74°; C7-N8-C10-C11 -54°; N8-C10-C11-C12 167°; hydrogen bond N17-H···N20 2.28 Å	0.068

CC(C)[C@H]1CC[C@H](N(O)C[C@H]2CCCC[C@@H](NO)S2)NC1:

conformer	shape	relative energy (eV)
1	C1-C2-C4-C5 72°; C6-C7-N8-O9 -67°; C7-N8-O9-H35 132°; C7-N8-C10-C11 -154°; N8-C10-C11-C12 171°; C2 on C4 equatorial; N8 on C7 equatorial	0.000
2	C1-C2-C4-C5 68°; C6-C7-N8-O9 -68°; C7-N8-O9-H35 118°; C7-N8-C10-C11 -62°; N8-C10-C11-C12 -173°; C2 on C4 equatorial; N8 on C7 equatorial	0.044
3	C1-C2-C4-C5 166°; C6-C7-N8-O9 -68°; C7-N8-O9-H35 -40°; C7-N8-C10-C11 -174°; N8-C10-C11-C12 47°; C2 on C4 equatorial; N8 on C7 equatorial; hydrogen bond O9-H···N20 2.11 Å	0.045
4	C1-C2-C4-C5 -68°; C6-C7-N8-O9 178°; C7-N8-O9-H35 48°; C7-N8-C10-C11 -166°; N8-C10-C11-C12 -64°; C2 on C4 equatorial; N8 on C7 equatorial; hydrogen bond O9-H···N20 2.02 Å	0.079
5	C1-C2-C4-C5 165°; C6-C7-N8-O9 179°; C7-N8-O9-H35 -113°; C7-N8-C10-C11 -49°; N8-C10-C11-C12 167°; C2 on C4 equatorial; N8 on C7 equatorial	0.175

CC(C)[C@H]1CC[C@H](N(O)C[C@@H]2CCCC[C@@H](NO)S2)NC1:

conformer	shape	relative energy (eV)
1	C1-C2-C4-C5 -179°; C6-C7-N8-O9 -72°; C7-N8-O9-H35 127°; C7-N8-C10-C11 70°; N8-C10-C11-C12 -118°; C2 on C4 equatorial; N8 on C7 equatorial; hydrogen bond O18-H···O9 1.96 Å	0.000
2	C1-C2-C4-C5 -53°; C6-C7-N8-O9 52°; C7-N8-O9-H35 66°; C7-N8-C10-C11 168°; N8-C10-C11-C12 -68°; C2 on C4 equatorial; N8 on C7 equatorial	0.001
3	C1-C2-C4-C5 170°; C6-C7-N8-O9 56°; C7-N8-O9-H35 -151°; C7-N8-C10-C11 154°; N8-C10-C11-C12 179°	0.002
4	C1-C2-C4-C5 -61°; C6-C7-N8-O9 171°; C7-N8-O9-H35 44°; C7-N8-C10-C11 148°; N8-C10-C11-C12 60°; C2 on C4 equatorial; N8 on C7 equatorial; hydrogen bond O9-H···N20 2.18 Å	0.019
5	C1-C2-C4-C5 -74°; C6-C7-N8-O9 -65°; C7-N8-O9-H35 -86°; C7-N8-C10-C11 167°; N8-C10-C11-C12 -65°	0.125

CN(C)c1ccc(CNc2csc(N)n2)nc1C(N)=O:

conformer	shape	relative energy (eV)
1	C1-N2-C4-C5 -12°; C6-C7-C8-N9 -34°; C7-C8-N9-C10 -76°; C8-N9-C10-C11 17°; S12-C13-N14-H33 32°	0.000
2	C1-N2-C4-C5 137°; C6-C7-C8-N9 -38°; C7-C8-N9-C10 -77°; C8-N9-C10-C11 17°; S12-C13-N14-H33 164°	0.001
3	C1-N2-C4-C5 -138°; C6-C7-C8-N9 170°; C7-C8-N9-C10 -61°; C8-N9-C10-C11 -35°; S12-C13-N14-H33 35°	0.008
4	C1-N2-C4-C5 136°; C6-C7-C8-N9 175°; C7-C8-N9-C10 -63°; C8-N9-C10-C11 -37°; S12-C13-N14-H33 -29°	0.009
5	C1-N2-C4-C5 -138°; C6-C7-C8-N9 -9°; C7-C8-N9-C10 -66°; C8-N9-C10-C11 -17°; S12-C13-N14-H33 -164°	0.028

C[S@](=O)CC(=O)C[C@H](O)CF:

conformer	shape	relative energy (eV)
1	C1-S2-C4-C5 59°; S2-C4-C5-O6 -75°; C4-C5-C7-C8 -59°; C5-C7-C8-O9 -63°; C7-C8-O9-H20 92°; hydrogen bond O9-H···O3 1.83 Å	0.000
2	C1-S2-C4-C5 174°; S2-C4-C5-O6 110°; C4-C5-C7-C8 -50°; C5-C7-C8-O9 62°; C7-C8-O9-H20 33°; hydrogen bond O9-H···O3 1.83 Å	0.043
3	C1-S2-C4-C5 173°; S2-C4-C5-O6 60°; C4-C5-C7-C8 74°; C5-C7-C8-O9 -67°; C7-C8-O9-H20 91°; hydrogen bond O9-H···O3 1.79 Å	0.058
4	C1-S2-C4-C5 71°; S2-C4-C5-O6 -88°; C4-C5-C7-C8 -163°; C5-C7-C8-O9 -167°; C7-C8-O9-H20 -172°	0.088
5	C1-S2-C4-C5 43°; S2-C4-C5-O6 -76°; C4-C5-C7-C8 -72°; C5-C7-C8-O9 62°; C7-C8-O9-H20 -81°; hydrogen bond O9-H···O3 1.75 Å	0.101

C[S@](=O)CC(=O)C[C@@H](O)CF:

conformer	shape	relative energy (eV)
1	C1-S2-C4-C5 56°; S2-C4-C5-O6 -103°; C4-C5-C7-C8 -127°; C5-C7-C8-O9 58°; C7-C8-O9-H20 40°; hydrogen bond O9-H···O3 1.90 Å	0.000
2	C1-S2-C4-C5 179°; S2-C4-C5-O6 66°; C4-C5-C7-C8 59°; C5-C7-C8-O9 61°; C7-C8-O9-H20 -92°; hydrogen bond O9-H···O3 1.87 Å	0.070
3	C1-S2-C4-C5 62°; S2-C4-C5-O6 -102°; C4-C5-C7-C8 -152°; C5-C7-C8-O9 -56°; C7-C8-O9-H20 52°; hydrogen bond O9-H···O6 2.02 Å	0.086
4	C1-S2-C4-C5 57°; S2-C4-C5-O6 -104°; C4-C5-C7-C8 39°; C5-C7-C8-O9 53°; C7-C8-O9-H20 172°	0.092